Molecules relaxed and distorted, calculated positions (Å). Atoms in the order of the SMILES, hydrogens last

# C=C[C@@H](O)S/C=C\CC#N

Relaxed:
atom x y z
C1 1.129 -2.682 -0.859
C2 -0.010 -2.034 -1.092
C3 -1.084 -1.844 -0.073
O4 -0.730 -2.496 1.116
S5 -1.436 -0.063 0.193
C6 0.153 0.457 0.713
C7 0.558 1.729 0.714
C8 -0.285 2.878 0.235
C9 0.516 3.886 -0.463
N10 1.163 4.675 -1.001
H11 1.872 -2.779 -1.636
H12 1.333 -3.127 0.104
H13 -0.213 -1.588 -2.057
H14 -2.037 -2.211 -0.466
H15 -1.416 -2.321 1.764
H16 0.794 -0.330 1.085
H17 1.542 1.962 1.097
H18 -1.063 2.521 -0.443
H19 -0.787 3.369 1.071

3.925 eV higher:
atom x y z
C1 1.253 -2.556 -0.730
C2 0.012 -1.981 -1.060
C3 -1.017 -1.730 -0.123
O4 -0.686 -2.372 1.050
S5 -1.421 0.050 0.115
C6 0.127 0.579 0.746
C7 0.643 1.753 0.675
C8 -0.386 2.773 0.188
C9 0.532 3.760 -0.462
N10 1.219 4.738 -0.997
H11 1.800 -2.887 -1.610
H12 1.284 -3.076 0.182
H13 -0.316 -1.621 -2.061
H14 -1.848 -2.266 -0.470
H15 -1.486 -2.242 1.801
H16 0.785 -0.290 1.142
H17 1.554 2.044 1.053
H18 -1.012 2.481 -0.378
H19 -0.849 3.449 1.042

# FCCc1ccc(C(F)(F)F)cc1

Relaxed:
atom x y z
F1 -3.035 -2.265 -2.302
C2 -1.887 -1.622 -1.867
C3 -2.120 -1.035 -0.489
C4 -0.881 -0.334 -0.007
C5 -0.661 1.009 -0.311
C6 0.501 1.651 0.098
C7 1.457 0.946 0.819
C8 2.725 1.629 1.237
F9 3.236 1.095 2.352
F10 2.536 2.933 1.469
F11 3.674 1.538 0.293
C12 1.259 -0.395 1.125
C13 0.093 -1.027 0.710
H14 -1.645 -0.843 -2.591
H15 -1.079 -2.354 -1.851
H16 -2.957 -0.338 -0.542
H17 -2.395 -1.838 0.194
H18 -1.413 1.561 -0.859
H19 0.656 2.695 -0.129
H20 2.002 -0.937 1.691
H21 -0.067 -2.068 0.959

0.479 eV higher:
atom x y z
F1 -3.034 -2.224 -2.299
C2 -1.874 -1.629 -1.866
C3 -2.094 -1.036 -0.506
C4 -0.896 -0.376 0.002
C5 -0.652 1.050 -0.335
C6 0.535 1.653 0.088
C7 1.484 0.949 0.823
C8 2.708 1.637 1.246
F9 3.245 1.115 2.334
F10 2.526 2.926 1.448
F11 3.692 1.523 0.310
C12 1.194 -0.386 1.137
C13 0.067 -1.037 0.726
H14 -1.647 -0.800 -2.572
H15 -1.107 -2.357 -1.844
H16 -2.941 -0.345 -0.527
H17 -2.385 -1.860 0.196
H18 -1.426 1.575 -0.847
H19 0.626 2.662 -0.139
H20 2.014 -0.970 1.636
H21 -0.046 -2.061 0.954